## Calculated conformers of C[C@@H](CCc1ncsn1)c1ccccc1 (isolated molecules, atoms numbered as in the SMILES, hydrogens last, from a machine-learned potential, ±0.4 kJ/mol)

| conformer | shape | relative energy (kJ/mol) |
| --- | --- | --- |
| 1 | C1-C2-C3-C4 -173°; C2-C3-C4-C5 66°; C3-C4-C5-N6 67°; C1-C2-C10-C11 124° | 0.0 |
| 2 | C1-C2-C3-C4 -165°; C2-C3-C4-C5 -70°; C3-C4-C5-N6 -58°; C1-C2-C10-C11 -64° | 1.4 |
| 3 | C1-C2-C3-C4 -177°; C2-C3-C4-C5 -179°; C3-C4-C5-N6 62°; C1-C2-C10-C11 116° | 2.5 |
| 4 | C1-C2-C3-C4 -172°; C2-C3-C4-C5 67°; C3-C4-C5-N6 -102°; C1-C2-C10-C11 124° | 2.7 |
| 5 | C1-C2-C3-C4 -59°; C2-C3-C4-C5 -57°; C3-C4-C5-N6 -63°; C1-C2-C10-C11 125° | 3.7 |